## Proton affinities of Clc1csnn1, calculated (isolated molecules, 298.15 K, from a machine-learned potential, ±1.8 kJ/mol)

| ion formed | atom | proton affinity (kJ/mol) |
| --- | --- | --- |
| Clc1csn[nH+]1 | N | 842 |
| Clc1cs[nH+]n1 | N | 817 |